## Conformers (calculated, gas phase, atoms numbered as in the SMILES, hydrogens last, machine-learned potential, ±0.1 kcal/mol)

### C[Si](C)(C[N+](=O)[O-])[C@@H]1CCCN[C@@H]2CCCC[C@@H]12

conformer	shape	relative energy (kcal/mol)
1	C1-Si2-C4-N5 164°; Si2-C4-N5-O6 75°; C1-Si2-C8-C9 104°; N12 on C13 equatorial; C8 on C18 equatorial	0.00
2	C1-Si2-C4-N5 -18°; Si2-C4-N5-O6 95°; C1-Si2-C8-C9 102°; N12 on C13 equatorial; C8 on C18 equatorial	0.38
3	C1-Si2-C4-N5 44°; Si2-C4-N5-O6 -97°; C1-Si2-C8-C9 -20°; N12 on C13 equatorial; C8 on C18 equatorial	0.48
4	C1-Si2-C4-N5 -71°; Si2-C4-N5-O6 -93°; C1-Si2-C8-C9 32°; N12 on C13 equatorial; C8 on C18 equatorial	0.67
5	C1-Si2-C4-N5 -49°; Si2-C4-N5-O6 -83°; C1-Si2-C8-C9 -16°; N12 on C13 equatorial; C8 on C18 equatorial	0.69

### C[Si](C)(C[N+](=O)[O-])[C@@H]1CCCN[C@@H]2CCCC[C@H]12

conformer	shape	relative energy (kcal/mol)
1	C1-Si2-C4-N5 -75°; Si2-C4-N5-O6 84°; C1-Si2-C8-C9 35°; N12 on C13 axial; C8 on C18 equatorial	0.00
2	C1-Si2-C4-N5 -162°; Si2-C4-N5-O6 99°; C1-Si2-C8-C9 49°; N12 on C13 axial; C8 on C18 equatorial	0.78
3	C1-Si2-C4-N5 145°; Si2-C4-N5-O6 84°; C1-Si2-C8-C9 -72°; N12 on C13 axial; C8 on C18 equatorial	0.90
4	C1-Si2-C4-N5 -59°; Si2-C4-N5-O6 87°; C1-Si2-C8-C9 48°; N12 on C13 axial; C8 on C18 equatorial	1.33
5	C1-Si2-C4-N5 -179°; Si2-C4-N5-O6 90°; C1-Si2-C8-C9 58°; N12 on C13 axial; C8 on C18 equatorial	1.50